Bond dissociation enthalpies of CP(C)C(CN)CC#N, computed (isolated molecules, 298.15 K, ±2 kJ/mol):

bond  radicals formed            bond dissociation enthalpy (kJ/mol)
C-C   [CH2]C(CN)P(C)C + [C]#N    499
N-H   CP(C)C(C[NH])CC#N + [H]    417
C-H   [CH2]P(C)C(CN)CC#N + [H]   406
C-H   CP(C)[C](CN)CC#N + [H]     396
C-H   CP(C)C([CH]C#N)CN + [H]    381
C-H   CP(C)C([CH]N)CC#N + [H]    379
C-N   [CH2]C(CC#N)P(C)C + [NH2]  352
C-C   CP(C)[CH]CC#N + [CH2]N     327
C-C   CP(C)[CH]CN + [CH2]C#N     325
C-P   [CH3] + C[P]C(CN)CC#N      310
C-P   C[P]C + N#CC[CH]CN         299